Computed positions (Å), relaxed molecules. Atoms in the order of the SMILES, hydrogens last

13
C3H4F3NOS
F -2.226 1.311 1.414
C -1.013 1.391 0.899
F -0.145 0.876 1.778
F -0.696 2.683 0.767
O -1.005 0.741 -0.271
C 0.286 0.621 -0.903
N 0.908 -0.661 -0.785
C 0.331 -1.587 -0.146
S 1.012 -3.184 0.033
H 0.109 0.823 -1.956
H 0.958 1.376 -0.501
H -0.636 -1.480 0.344
H 2.118 -2.912 -0.671

Bonds of each atom but hydrogen, with their lengths:
F1: C2 1.320
C2: F1 1.320, F3 1.338, F4 1.337, O5 1.338
F3: C2 1.338
F4: C2 1.337
O5: C2 1.338, C6 1.442
C6: O5 1.442, N7 1.430, H10 1.087, H11 1.088
N7: C6 1.430, C8 1.264
C8: N7 1.264, S9 1.745, H12 1.089
S9: C8 1.745, H13 1.339

Double bond: N7=C8

SMILES: FC(F)(F)OC/N=C/S

---

21
C7H13N
C -1.296 -0.216 -1.922
C -0.044 0.534 -1.466
C 0.301 0.179 -0.040
N 1.203 -0.641 0.334
C 2.012 -1.313 -0.670
C -0.546 0.825 0.999
C 0.033 1.049 2.375
C -1.003 -0.006 2.177
H -2.137 -0.003 -1.264
H -1.128 -1.293 -1.909
H -1.577 0.074 -2.934
H 0.789 0.313 -2.130
H -0.226 1.610 -1.519
H 2.737 -0.626 -1.113
H 2.564 -2.116 -0.191
H 1.416 -1.744 -1.479
H -1.240 1.569 0.634
H 1.051 0.715 2.499
H -0.248 1.953 2.892
H -0.662 -1.030 2.173
H -1.997 0.169 2.558

Bonds of each atom but hydrogen, with their lengths:
C1: C2 1.529, H9 1.089, H10 1.090, H11 1.090
C2: C1 1.529, C3 1.509, H12 1.088, H13 1.093
C3: C2 1.509, N4 1.275, C6 1.488
N4: C3 1.275, C5 1.454
C5: N4 1.454, H14 1.093, H15 1.086, H16 1.093
C6: C3 1.488, C7 1.510, C8 1.512, H17 1.081
C7: C6 1.510, C8 1.492, H18 1.079, H19 1.079
C8: C6 1.512, C7 1.492, H20 1.079, H21 1.079

Double bond: C3=N4

SMILES: CC/C(=N\C)C1CC1

---

29
C10H18Si
C 2.630 -0.830 -4.219
C 2.210 -1.282 -3.026
C 2.604 -2.639 -2.521
C 1.352 -0.446 -2.199
C 0.872 -0.781 -0.985
C 0.028 0.100 -0.202
C -0.458 -0.191 1.021
Si -1.526 0.954 2.024
C -1.827 2.523 1.058
C -0.663 1.355 3.633
C -3.151 0.112 2.408
H 3.268 -1.427 -4.855
H 2.340 0.149 -4.576
H 3.120 -2.563 -1.563
H 3.263 -3.136 -3.228
H 1.726 -3.267 -2.366
H 1.092 0.525 -2.606
H 1.114 -1.744 -0.549
H -0.205 1.058 -0.660
H -0.189 -1.164 1.431
H -2.448 3.211 1.636
H -2.339 2.326 0.116
H -0.891 3.035 0.833
H 0.285 1.866 3.457
H -1.284 2.001 4.257
H -0.452 0.447 4.200
H -2.989 -0.807 2.973
H -3.792 0.761 3.007
H -3.688 -0.147 1.496

Bonds of each atom but hydrogen, with their lengths:
C1: C2 1.343, H12 1.081, H13 1.082
C2: C1 1.343, C3 1.501, C4 1.456
C3: C2 1.501, H14 1.091, H15 1.087, H16 1.091
C4: C2 1.456, C5 1.348, H17 1.084
C5: C4 1.348, C6 1.450, H18 1.084
C6: C5 1.450, C7 1.348, H19 1.087
C7: C6 1.348, Si8 1.859, H20 1.090
Si8: C7 1.859, C9 1.867, C10 1.869, C11 1.870
C9: Si8 1.867, H21 1.092, H22 1.090, H23 1.090
C10: Si8 1.869, H24 1.091, H25 1.092, H26 1.091
C11: Si8 1.870, H27 1.091, H28 1.091, H29 1.090

Double bonds: C1=C2, C4=C5, C6=C7

SMILES: C=C(C)/C=C/C=C/[Si](C)(C)C

---

22
C9H9NO3
O 1.978 3.265 -2.663
N 1.801 2.069 -2.764
O 2.669 1.248 -3.056
C 0.422 1.522 -2.529
C 0.431 0.493 -1.442
O 1.197 -0.606 -1.665
C -0.354 0.639 -0.362
C -0.547 -0.267 0.768
C 0.085 -1.511 0.900
C -0.150 -2.301 2.017
C -1.015 -1.878 3.020
C -1.652 -0.647 2.898
C -1.420 0.145 1.784
H -0.206 2.367 -2.282
H 0.135 1.083 -3.484
H 1.889 -0.363 -2.295
H -0.930 1.553 -0.330
H 0.758 -1.851 0.130
H 0.348 -3.258 2.102
H -1.191 -2.499 3.886
H -2.328 -0.307 3.670
H -1.918 1.103 1.695

Bonds of each atom but hydrogen, with their lengths:
O1: N2 1.213
N2: O1 1.213, O3 1.230, C4 1.502
O3: N2 1.230
C4: N2 1.502, C5 1.497, H14 1.081, H15 1.090
C5: C4 1.497, O6 1.358, C7 1.343
O6: C5 1.358, H16 0.967
C7: C5 1.343, C8 1.461, H17 1.081
C8: C7 1.461, C9 1.402, C13 1.401
C9: C8 1.402, C10 1.388, H18 1.078
C10: C9 1.388, C11 1.390, H19 1.082
C11: C10 1.390, C12 1.391, H20 1.080
C12: C11 1.391, C13 1.386, H21 1.081
C13: C8 1.401, C12 1.386, H22 1.083

Double bonds: O1=N2, C5=C7
Aromatic bonds: C8:C9, C8:C13, C9:C10, C10:C11, C11:C12, C12:C13

SMILES: O=[N+]([O-])C/C(O)=C/c1ccccc1

---

30
C14H15N
C -1.210 -2.390 1.738
C -2.157 -1.268 2.142
C -1.452 0.061 2.230
C -2.183 1.345 2.009
C -1.183 0.879 0.977
C -1.674 0.427 -0.336
C -0.947 0.237 -1.448
C 0.509 0.361 -1.589
C 1.038 0.810 -2.805
C 2.404 0.938 -2.992
C 3.277 0.598 -1.957
C 4.693 0.721 -2.141
N 5.838 0.819 -2.288
C 2.769 0.123 -0.746
C 1.399 0.005 -0.569
H -0.390 -2.480 2.450
H -0.781 -2.195 0.754
H -1.725 -3.350 1.697
H -2.611 -1.494 3.109
H -2.977 -1.200 1.425
H -0.651 0.094 2.960
H -1.928 2.205 2.609
H -3.227 1.274 1.731
H -0.238 1.404 0.962
H -2.745 0.276 -0.421
H -1.480 -0.008 -2.360
H 0.363 1.070 -3.610
H 2.801 1.293 -3.932
H 3.451 -0.161 0.042
H 1.017 -0.395 0.359

Bonds of each atom but hydrogen, with their lengths:
C1: C2 1.523, H16 1.090, H17 1.091, H18 1.090
C2: C1 1.523, C3 1.507, H19 1.092, H20 1.091
C3: C2 1.507, C4 1.494, C5 1.520, H21 1.084
C4: C3 1.494, C5 1.511, H22 1.079, H23 1.083
C5: C3 1.520, C4 1.511, C6 1.473, H24 1.081
C6: C5 1.473, C7 1.342, H25 1.085
C7: C6 1.342, C8 1.468, H26 1.084
C8: C7 1.468, C9 1.400, C15 1.400
C9: C8 1.400, C10 1.385, H27 1.082
C10: C9 1.385, C11 1.396, H28 1.080
C11: C10 1.396, C12 1.433, C14 1.396
C12: C11 1.433, N13 1.159
N13: C12 1.159
C14: C11 1.396, C15 1.386, H29 1.080
C15: C8 1.400, C14 1.386, H30 1.080

Double bond: C6=C7
Triple bond: C12#N13
Aromatic bonds: C8:C9, C8:C15, C9:C10, C10:C11, C11:C14, C14:C15

SMILES: CC[C@@H]1C[C@@H]1/C=C\c1ccc(C#N)cc1

---

31
C13H18
C -2.633 2.265 2.555
C -1.769 1.682 1.720
C -0.802 2.469 0.888
C -1.721 0.171 1.575
C -2.056 -0.243 0.169
C -1.223 -0.911 -0.629
C 0.160 -1.330 -0.234
C 1.201 -0.677 -1.138
C 1.226 -1.050 -2.638
C 2.767 -0.973 -2.581
C 2.670 -1.153 -1.051
C 0.447 -1.030 1.206
C -0.384 -0.362 2.006
H -3.322 1.679 3.148
H -2.669 3.340 2.665
H -0.914 3.537 1.063
H -0.957 2.270 -0.174
H 0.225 2.181 1.118
H -2.488 -0.229 2.246
H -3.036 0.043 -0.195
H -1.539 -1.165 -1.635
H 0.255 -2.413 -0.390
H 1.152 0.408 -1.022
H 0.890 -2.079 -2.779
H 0.700 -0.404 -3.337
H 3.335 -1.708 -3.146
H 3.120 0.025 -2.838
H 3.356 -0.593 -0.419
H 2.711 -2.209 -0.778
H 1.400 -1.371 1.594
H -0.099 -0.164 3.034

Bonds of each atom but hydrogen, with their lengths:
C1: C2 1.336, H14 1.082, H15 1.081
C2: C1 1.336, C3 1.499, C4 1.519
C3: C2 1.499, H16 1.088, H17 1.092, H18 1.091
C4: C2 1.519, C5 1.503, C13 1.502, H19 1.095
C5: C4 1.503, C6 1.333, H20 1.084
C6: C5 1.333, C7 1.498, H21 1.085
C7: C6 1.498, C8 1.526, C12 1.499, H22 1.098
C8: C7 1.526, C9 1.546, C11 1.547, H23 1.092
C9: C8 1.546, C10 1.544, H24 1.092, H25 1.087
C10: C9 1.544, C11 1.544, H26 1.087, H27 1.089
C11: C8 1.547, C10 1.544, H28 1.088, H29 1.091
C12: C7 1.499, C13 1.333, H30 1.084
C13: C4 1.502, C12 1.333, H31 1.085

Double bonds: C1=C2, C5=C6, C12=C13

SMILES: C=C(C)[C@H]1C=C[C@@H](C2CCC2)C=C1